Bonds broken and formed, calculated (gas phase, 298.15 K, bond dissociation enthalpies in kJ/mol, from a machine-learned potential, ±2 kJ/mol)

OCCC1NC1CF + methane (C) → CCC1NC1CCO + hydrogen fluoride (F)
Broken: C-F in OCCC1NC1CF 454, C-H in methane (C) 438
Formed: C-C in CCC1NC1CCO 362, F-H in hydrogen fluoride (F) 570
ΔH = 892 - 932 = -40 kJ/mol

SC1NC1C1CO1 + water (O) → hydroxyoxirane (OC1CO1) + SC1CN1
Broken: C-C in SC1NC1C1CO1 425, O-H in water (O) 496
Formed: C-O in hydroxyoxirane (OC1CO1) 442, C-H in SC1CN1 438
ΔH = 921 - 880 = 41 kJ/mol